Computed bond lengths and angles of C[C@H]1N[C@H](S(N)(=O)=O)S[C@@H]2COCN[C@@H]12 (gas phase, atoms numbered as in the SMILES, hydrogens last):

| bond | length (Å) |
| --- | --- |
| C1-C2 | 1.522 |
| C2-N3 | 1.469 |
| N3-C4 | 1.433 |
| C4-S5 | 1.794 |
| S5-N6 | 1.636 |
| S5=O7 | 1.425 |
| S5=O8 | 1.428 |
| C4-S9 | 1.832 |
| S9-C10 | 1.815 |
| C10-C11 | 1.525 |
| C11-O12 | 1.414 |
| O12-C13 | 1.420 |
| C13-N14 | 1.439 |
| N14-C15 | 1.461 |
| C15-C2 | 1.532 |
| C15-C10 | 1.530 |
| C1-H16 | 1.089 |
| C1-H17 | 1.088 |
| C1-H18 | 1.090 |
| C2-H19 | 1.091 |
| N3-H20 | 1.015 |
| C4-H21 | 1.089 |
| N6-H22 | 1.009 |
| N6-H23 | 1.009 |
| C10-H24 | 1.093 |
| C11-H25 | 1.098 |
| C11-H26 | 1.088 |
| C13-H27 | 1.086 |
| C13-H28 | 1.095 |
| N14-H29 | 1.013 |
| C15-H30 | 1.097 |

| angle | value (degrees) |
| --- | --- |
| C1-C2-N3 | 110.4 |
| C1-C2-C15 | 113.9 |
| N3-C2-C15 | 111.4 |
| C2-N3-C4 | 114.8 |
| N3-C4-S5 | 107.3 |
| N3-C4-S9 | 115.8 |
| S5-C4-S9 | 107.8 |
| C4-S5-N6 | 101.4 |
| C4-S5-O7 | 108.6 |
| C4-S5-O8 | 106.5 |
| N6-S5-O7 | 106.8 |
| N6-S5-O8 | 109.9 |
| O7-S5-O8 | 121.8 |
| C4-S9-C10 | 94.3 |